Reaction thermochemistry (calculated, gas phase, 298.15 K, machine-learned potential, ±0.4 kcal/mol):

reaction: type; ΔH (kcal/mol)
[O-][O+]=CBr + hydrogen chloride, Cl ⇌ [O-][O+]=CCl + hydrogen bromide, Br: exchange of bromine for chlorine; 0.9